Bond strengths of C=CC=CCOC(C)=O, calculated (gas phase, 298.15 K, machine-learned potential, ±2 kJ/mol)

bond: radicals formed, bond dissociation enthalpy (kJ/mol)
C-C: [CH]=C + [CH]=CCOC(C)=O, 487.0
C-H: [CH]=CC=CCOC(C)=O + [H], 468.8
C-H: C=CC=[C]COC(C)=O + [H], 462.6
C-H: C=C[C]=CCOC(C)=O + [H], 428.2
C-H: C=[C]C=CCOC(C)=O + [H], 425.2
C-C: [CH]=CC=C + [CH2]OC(C)=O, 422.0
C-O: C=CC=CC[O] + C[C]=O, 419.1
C-H: [CH2]C(=O)OCC=CC=C + [H], 412.3
C-C: C=CC=CCO[C]=O + [CH3], 392.5
C-H: C=CC=C[CH]OC(C)=O + [H], 327.9
C-O: [CH2]C=CC=C + CC([O])=O, 285.8